Calculated reaction enthalpies from bond strengths (gas phase, 298.15 K, bond dissociation enthalpies in kJ/mol, ±2 kJ/mol)

COC(=O)c1cccc(CCN)c1 + O → COC(=O)c1cccc(C(O)CN)c1 + [H][H]
Broken: C-H in COC(=O)c1cccc(CCN)c1 375, O-H in O 496
Formed: C-O in COC(=O)c1cccc(C(O)CN)c1 366, H-H in [H][H] 435
ΔH = 871 - 801 = 70 kJ/mol